# Calculated effects of one substituent (gas phase, 298.15 K, machine-learned potential, ±0.5 kcal/mol)

## Bond dissociation enthalpy

substituent: molecule; product; bond dissociation enthalpy (kcal/mol)
dimethylphosphino: CP(C)C1CCC=C1[Si](C)(C)C; CP(C)C1[CH]CC=C1[Si](C)(C)C + [H]; 94.7
acetyl: CC(=O)C1CCC=C1[Si](C)(C)C; CC(=O)C1[CH]CC=C1[Si](C)(C)C + [H]; 96.2
H: C[Si](C)(C)C1=CCCC1; C[Si](C)(C)C1=CC[CH]C1 + [H]; 96.7
4-cyanophenyl: C[Si](C)(C)C1=CCCC1c1ccc(C#N)cc1; C[Si](C)(C)C1=CC[CH]C1c1ccc(C#N)cc1 + [H]; 96.7
vinyl: C=CC1CCC=C1[Si](C)(C)C; C=CC1[CH]CC=C1[Si](C)(C)C + [H]; 97.3
phenoxy: C[Si](C)(C)C1=CCCC1Oc1ccccc1; C[Si](C)(C)C1=CC[CH]C1Oc1ccccc1 + [H]; 98.3

## Deprotonation enthalpy

substituent: molecule; product; deprotonation enthalpy (kcal/mol)
nitro: CS(=O)(=O)NC[N+](=O)[O-]; CS(=O)(=O)[N-]C[N+](=O)[O-]; 329.5
methylsulfonyl: CS(=O)(=O)CNS(C)(=O)=O; CS(=O)(=O)C[N-]S(C)(=O)=O; 330.4
carbamoyl: CS(=O)(=O)NCC(N)=O; CS(=O)(=O)[N-]CC(N)=O; 336.0
formyl: CS(=O)(=O)NCC=O; CS(=O)(=O)[N-]CC=O; 338.9
acetamido: CC(=O)NCNS(C)(=O)=O; CC(=O)NC[N-]S(C)(=O)=O; 339.4
methylthio: CSCNS(C)(=O)=O; CSC[N-]S(C)(=O)=O; 341.0
aminomethyl: CS(=O)(=O)NCCN; CS(=O)(=O)[N-]CCN; 344.5
dimethylamino: CN(C)CNS(C)(=O)=O; CN(C)C[N-]S(C)(=O)=O; 344.5
isopropyl: CC(C)CNS(C)(=O)=O; CC(C)C[N-]S(C)(=O)=O; 346.3
ethyl: CCCNS(C)(=O)=O; CCC[N-]S(C)(=O)=O; 346.9
methyl: CCNS(C)(=O)=O; CC[N-]S(C)(=O)=O; 348.0
H: CNS(C)(=O)=O; C[N-]S(C)(=O)=O; 348.3

## Hydrogenation of the C#C bond to C=C with [H][H]

substituent: molecule; product; reaction enthalpy (kcal/mol)
difluoromethyl: CC(=O)C#CCC(F)F; CC(=O)C=CCC(F)F; -44.5
4-aminophenyl: CC(=O)C#CCc1ccc(N)cc1; CC(=O)C=CCc1ccc(N)cc1; -44.0
amino: CC(=O)C#CCN; CC(=O)C=CCN; -43.9
H: CC#CC(C)=O; CC=CC(C)=O; -42.9
ethyl: CCCC#CC(C)=O; CCCC=CC(C)=O; -42.7
tert-butyl: CC(=O)C#CCC(C)(C)C; CC(=O)C=CCC(C)(C)C; -41.7